Calculated bonds broken and formed (isolated molecules, 298.15 K, bond dissociation enthalpies in kJ/mol, from a machine-learned potential, ±1.9 kJ/mol):

C[Si](C)(C)C=CC=O + ClCl -> C[Si](C)(C=CC=O)CCl + Cl; broken C-H in C[Si](C)(C)C=CC=O 420, Cl-Cl in ClCl 242; formed C-Cl in C[Si](C)(C=CC=O)CCl 340, H-Cl in Cl 431; ΔH 662 - 771 = -109 kJ/mol

O=CC=CC=O + OO -> O=CC=CC(=O)O + O; broken C-H in O=CC=CC=O 382, O-O in OO 210; formed C-O in O=CC=CC(=O)O 458, H-O in O 496; ΔH 592 - 954 = -362 kJ/mol

C#CC=CCBr + Cl -> ClCBr + C#CC=C; broken C-C in C#CC=CCBr 432, Cl-H in Cl 431; formed C-Cl in ClCBr 333, C-H in C#CC=C 473; ΔH 863 - 806 = 57 kJ/mol

CC(=O)CC=CCBr + N -> NC(=O)CC=CCBr + C; broken C-C in CC(=O)CC=CCBr 355, N-H in N 449; formed C-N in NC(=O)CC=CCBr 417, C-H in C 438; ΔH 804 - 855 = -51 kJ/mol

CC=CCBr + CCl -> CC + ClC=CCBr; broken C-C in CC=CCBr 430, C-Cl in CCl 350; formed C-C in CC 377, C-Cl in ClC=CCBr 399; ΔH 780 - 776 = 4 kJ/mol

ClCC=CCBr + N -> NC=CCCl + CBr; broken C-C in ClCC=CCBr 425, N-H in N 449; formed C-N in NC=CCCl 436, C-H in CBr 421; ΔH 874 - 857 = 17 kJ/mol

FC(F)C=CCBr + C -> CCC=CC(F)F + Br; broken C-Br in FC(F)C=CCBr 233, C-H in C 438; formed C-C in CCC=CC(F)F 318, Br-H in Br 365; ΔH 671 - 683 = -12 kJ/mol